## Bond dissociation enthalpy by substituent, calculated (isolated molecules, 298.15 K, machine-learned potential, ±2 kJ/mol)

substituent: molecule; product; bond dissociation enthalpy (kJ/mol)
formyl: O=Cc1ccc(O)nn1; O=Cc1c[c]c(O)nn1 + [H]; 475
aminomethyl: NCc1ccc(O)nn1; NCc1c[c]c(O)nn1 + [H]; 472
acetyl: CC(=O)c1ccc(O)nn1; CC(=O)c1c[c]c(O)nn1 + [H]; 474
dimethylamino: CN(C)c1ccc(O)nn1; CN(C)c1c[c]c(O)nn1 + [H]; 471
carbamoyl: NC(=O)c1ccc(O)nn1; NC(=O)c1c[c]c(O)nn1 + [H]; 476
acetoxy: CC(=O)Oc1ccc(O)nn1; CC(=O)Oc1c[c]c(O)nn1 + [H]; 475
acetamido: CC(=O)Nc1ccc(O)nn1; CC(=O)Nc1c[c]c(O)nn1 + [H]; 475
benzyl: Oc1ccc(Cc2ccccc2)nn1; Oc1[c]cc(Cc2ccccc2)nn1 + [H]; 472
cyano: N#Cc1ccc(O)nn1; N#Cc1c[c]c(O)nn1 + [H]; 477
trifluoromethyl: Oc1ccc(C(F)(F)F)nn1; Oc1[c]cc(C(F)(F)F)nn1 + [H]; 477
H: Oc1cccnn1; Oc1[c]ccnn1 + [H]; 473
carboxy: O=C(O)c1ccc(O)nn1; O=C(O)c1c[c]c(O)nn1 + [H]; 478
hydroxymethyl: OCc1ccc(O)nn1; OCc1c[c]c(O)nn1 + [H]; 475
tert-butyl: CC(C)(C)c1ccc(O)nn1; CC(C)(C)c1c[c]c(O)nn1 + [H]; 471
cyclopropyl: Oc1ccc(C2CC2)nn1; Oc1[c]cc(C2CC2)nn1 + [H]; 472
methyl: Cc1ccc(O)nn1; Cc1c[c]c(O)nn1 + [H]; 472
methylsulfonyl: CS(=O)(=O)c1ccc(O)nn1; CS(=O)(=O)c1c[c]c(O)nn1 + [H]; 477
isopropyl: CC(C)c1ccc(O)nn1; CC(C)c1c[c]c(O)nn1 + [H]; 471
phenyl: Oc1ccc(-c2ccccc2)nn1; Oc1[c]cc(-c2ccccc2)nn1 + [H]; 472
methylthio: CSc1ccc(O)nn1; CSc1c[c]c(O)nn1 + [H]; 473